## Conformers, computed (isolated molecules, atoms numbered as in the SMILES, hydrogens last, ±0.1 kcal/mol)

### C#CCOC(=O)[C@H](O)S(C)(=O)=O

conformer,shape,relative energy (kcal/mol)
1,C2-C3-O4-C5 -81°; C3-O4-C5-O6 2°; O4-C5-C7-O8 -172°; C5-C7-O8-H17 -16°; C5-C7-S9-C10 164°; hydrogen bond O8-H···O6 2.05 Å,0.00
2,C2-C3-O4-C5 -173°; C3-O4-C5-O6 4°; O4-C5-C7-O8 -171°; C5-C7-O8-H17 -17°; C5-C7-S9-C10 163°; hydrogen bond O8-H···O6 2.05 Å,0.44
3,C2-C3-O4-C5 76°; C3-O4-C5-O6 5°; O4-C5-C7-O8 -169°; C5-C7-O8-H17 -19°; C5-C7-S9-C10 168°; hydrogen bond O8-H···O6 2.07 Å,0.64
4,C2-C3-O4-C5 -83°; C3-O4-C5-O6 4°; O4-C5-C7-O8 -153°; C5-C7-O8-H17 -20°; C5-C7-S9-C10 77°; hydrogen bond O8-H···O6 2.14 Å,1.22
5,C2-C3-O4-C5 76°; C3-O4-C5-O6 6°; O4-C5-C7-O8 -151°; C5-C7-O8-H17 -168°; C5-C7-S9-C10 50°; hydrogen bond O8-H···O12 2.26 Å,1.60

### CO/C=N/OC(=O)CC(=O)OC

conformer,shape,relative energy (kcal/mol)
1,C1-O2-C3-N4 0°; C3-N4-O5-C6 177°; N4-O5-C6-O7 -180°; O5-C6-C8-C9 -60°; C6-C8-C9-O10 149°,0.00
2,C1-O2-C3-N4 1°; C3-N4-O5-C6 169°; N4-O5-C6-O7 179°; O5-C6-C8-C9 -64°; C6-C8-C9-O10 -25°,0.80
3,C1-O2-C3-N4 0°; C3-N4-O5-C6 -178°; N4-O5-C6-O7 -1°; O5-C6-C8-C9 172°; C6-C8-C9-O10 104°,1.13
4,C1-O2-C3-N4 0°; C3-N4-O5-C6 175°; N4-O5-C6-O7 -1°; O5-C6-C8-C9 174°; C6-C8-C9-O10 -94°,1.14
5,C1-O2-C3-N4 0°; C3-N4-O5-C6 178°; N4-O5-C6-O7 0°; O5-C6-C8-C9 42°; C6-C8-C9-O10 -119°,1.21

### NNc1ccnc(C(=O)O)c1

conformer,shape,relative energy (kcal/mol)
1,H12-N1-N2-C3 -78°; N1-N2-C3-C4 -165°; N6-C7-C8-O9 180°; C7-C8-O10-H17 0°; hydrogen bond O10-H···N6 1.96 Å,0.00
2,H12-N1-N2-C3 -41°; N1-N2-C3-C4 -17°; N6-C7-C8-O9 179°; C7-C8-O10-H17 0°; hydrogen bond O10-H···N6 1.96 Å,0.35
3,H12-N1-N2-C3 99°; N1-N2-C3-C4 18°; N6-C7-C8-O9 -179°; C7-C8-O10-H17 0°; hydrogen bond O10-H···N6 1.95 Å,0.39
4,H12-N1-N2-C3 -38°; N1-N2-C3-C4 163°; N6-C7-C8-O9 -178°; C7-C8-O10-H17 180°,4.61

### CP(C)[C@H]1C[C@](C#N)(Sc2ncns2)C[C@H](F)CO1

conformer,shape,relative energy (kcal/mol)
1,C1-P2-C4-C5 64°; C5-C6-S9-C10 70°; C6-S9-C10-N11 -38°,0.00
2,C1-P2-C4-C5 -179°; C5-C6-S9-C10 -64°; C6-S9-C10-N11 -6°,0.25
3,C1-P2-C4-C5 -172°; C5-C6-S9-C10 69°; C6-S9-C10-N11 -14°,0.64
4,C1-P2-C4-C5 -79°; C5-C6-S9-C10 70°; C6-S9-C10-N11 -14°,1.69